# Conformers (calculated, isolated molecules, atoms numbered as in the SMILES, hydrogens last, ±0.004 eV)

## C=C(/C=C\C(=O)O)c1ccc(C(F)(F)F)cc1

| conformer | shape | ΔE (eV) |
| --- | --- | --- |
| 1 | C1-C2-C3-C4 -151°; C3-C4-C5-O6 30°; C4-C5-O7-H22 -178°; C1-C2-C8-C9 45°; C10-C11-C12-F13 -19° | 0.000 |
| 2 | C1-C2-C3-C4 -149°; C3-C4-C5-O6 28°; C4-C5-O7-H22 -178°; C1-C2-C8-C9 44°; C10-C11-C12-F13 38° | 0.000 |
| 3 | C1-C2-C3-C4 -158°; C3-C4-C5-O6 -135°; C4-C5-O7-H22 -178°; C1-C2-C8-C9 -134°; C10-C11-C12-F13 152° | 0.022 |
| 4 | C1-C2-C3-C4 -56°; C3-C4-C5-O6 -14°; C4-C5-O7-H22 179°; C1-C2-C8-C9 149°; C10-C11-C12-F13 159° | 0.042 |
| 5 | C1-C2-C3-C4 61°; C3-C4-C5-O6 -148°; C4-C5-O7-H22 179°; C1-C2-C8-C9 31°; C10-C11-C12-F13 -175° | 0.053 |

## C=C(/C=C/C(=O)O)c1ccc(F)cc1

| conformer | shape | ΔE (eV) |
| --- | --- | --- |
| 1 | C1-C2-C3-C4 180°; C3-C4-C5-O6 1°; C4-C5-O7-H19 180°; C1-C2-C8-C9 90° | 0.000 |
| 2 | C1-C2-C3-C4 -179°; C3-C4-C5-O6 180°; C4-C5-O7-H19 -180°; C1-C2-C8-C9 91° | 0.019 |
| 3 | C1-C2-C3-C4 38°; C3-C4-C5-O6 -2°; C4-C5-O7-H19 180°; C1-C2-C8-C9 31° | 0.046 |
| 4 | C1-C2-C3-C4 38°; C3-C4-C5-O6 179°; C4-C5-O7-H19 180°; C1-C2-C8-C9 32° | 0.059 |
| 5 | C1-C2-C3-C4 35°; C3-C4-C5-O6 0°; C4-C5-O7-H19 180°; C1-C2-C8-C9 93° | 0.164 |

## C=C(/C=C/C(=O)OC)C(C)=O

| conformer | shape | ΔE (eV) |
| --- | --- | --- |
| 1 | C1-C2-C3-C4 178°; C3-C4-C5-O6 -1°; C4-C5-O7-C8 -180°; C1-C2-C9-C10 -6° | 0.000 |
| 2 | C1-C2-C3-C4 32°; C3-C4-C5-O6 2°; C4-C5-O7-C8 -180°; C1-C2-C9-C10 -4° | 0.037 |
| 3 | C1-C2-C3-C4 31°; C3-C4-C5-O6 -179°; C4-C5-O7-C8 -179°; C1-C2-C9-C10 -6° | 0.044 |
| 4 | C1-C2-C3-C4 -37°; C3-C4-C5-O6 1°; C4-C5-O7-C8 180°; C1-C2-C9-C10 -173° | 0.073 |

## C=C(/C=C/C(=O)OC)C(C)C

| conformer | shape | ΔE (eV) |
| --- | --- | --- |
| 1 | C1-C2-C3-C4 177°; C3-C4-C5-O6 0°; C4-C5-O7-C8 180°; C1-C2-C9-C10 -19° | 0.000 |
| 2 | C1-C2-C3-C4 180°; C3-C4-C5-O6 0°; C4-C5-O7-C8 180°; C1-C2-C9-C10 -116° | 0.076 |
| 3 | C1-C2-C3-C4 36°; C3-C4-C5-O6 1°; C4-C5-O7-C8 180°; C1-C2-C9-C10 6° | 0.088 |
| 4 | C1-C2-C3-C4 35°; C3-C4-C5-O6 -1°; C4-C5-O7-C8 -180°; C1-C2-C9-C10 113° | 0.093 |
| 5 | C1-C2-C3-C4 -180°; C3-C4-C5-O6 180°; C4-C5-O7-C8 -180°; C1-C2-C9-C10 116° | 0.107 |